Conformers (computed, isolated molecules, atoms numbered as in the SMILES, hydrogens last, ±0.1 kcal/mol):

**CO[C@@H]1CC[C@@H]([C@@H](O)[C@@H]2CCC[C@H]2NC(C)=O)O1**

conformer: shape | energy above the lowest (kcal/mol)
1: C1-O2-C3-C4 179°; C5-C6-C7-O8 163°; C6-C7-O8-H29 -45°; C6-C7-C9-C10 -66°; C12-C13-N14-C15 -178°; hydrogen bond O8-H···O18 2.13 Å | 0.00
2: C1-O2-C3-C4 -178°; C5-C6-C7-O8 170°; C6-C7-O8-H29 -46°; C6-C7-C9-C10 80°; C12-C13-N14-C15 -75°; hydrogen bond O8-H···O18 2.17 Å; hydrogen bond N14-H···O8 2.21 Å | 1.90
3: C1-O2-C3-C4 179°; C5-C6-C7-O8 157°; C6-C7-O8-H29 -39°; C6-C7-C9-C10 -174°; C12-C13-N14-C15 -91°; hydrogen bond O8-H···O18 2.00 Å | 2.35
4: C1-O2-C3-C4 178°; C5-C6-C7-O8 158°; C6-C7-O8-H29 -41°; C6-C7-C9-C10 70°; C12-C13-N14-C15 -71°; hydrogen bond O8-H···O18 2.02 Å; hydrogen bond N14-H···O8 2.09 Å | 2.38
5: C1-O2-C3-C4 180°; C5-C6-C7-O8 166°; C6-C7-O8-H29 -46°; C6-C7-C9-C10 -61°; C12-C13-N14-C15 -79°; hydrogen bond O8-H···O18 2.14 Å | 2.62

**CO[C@@H]1CC[C@@H]([C@H](O)[C@H]2CCC[C@@H]2NC(C)=O)O1**

1: C1-O2-C3-C4 179°; C5-C6-C7-O8 37°; C6-C7-O8-H29 153°; C6-C7-C9-C10 61°; C12-C13-N14-C15 151°; hydrogen bond O8-H···O17 1.92 Å | 0.00
2: C1-O2-C3-C4 -82°; C5-C6-C7-O8 36°; C6-C7-O8-H29 153°; C6-C7-C9-C10 61°; C12-C13-N14-C15 150°; hydrogen bond O8-H···O17 1.91 Å | 3.05
3: C1-O2-C3-C4 -177°; C5-C6-C7-O8 62°; C6-C7-O8-H29 43°; C6-C7-C9-C10 178°; C12-C13-N14-C15 166°; hydrogen bond O8-H···O18 2.16 Å | 3.06
4: C1-O2-C3-C4 180°; C5-C6-C7-O8 56°; C6-C7-O8-H29 48°; C6-C7-C9-C10 71°; C12-C13-N14-C15 135°; hydrogen bond O8-H···O18 2.27 Å | 4.61
5: C1-O2-C3-C4 175°; C5-C6-C7-O8 -67°; C6-C7-O8-H29 57°; C6-C7-C9-C10 -87°; C12-C13-N14-C15 86° | 4.85

**C[C@@H]1CC[C@@H]2[C@@H](N1)[C@@H](C)C[C@@H](OC(F)(F)F)N[C@@H]2N**

1: C10-C11-O12-C13 -148°; C11-O12-C13-F14 -56°; N17-C18-N19-H40 -49°; C1 on C2 equatorial; C18 on C5 equatorial; C8 on C6 equatorial | 0.00
2: C10-C11-O12-C13 -99°; C11-O12-C13-F14 56°; N17-C18-N19-H40 173°; C1 on C2 equatorial; C18 on C5 equatorial; C8 on C6 equatorial | 0.90
3: C10-C11-O12-C13 -145°; C11-O12-C13-F14 -175°; N17-C18-N19-H40 34°; C1 on C2 equatorial; C18 on C5 equatorial; C8 on C6 equatorial | 1.52
4: C10-C11-O12-C13 -100°; C11-O12-C13-F14 -65°; N17-C18-N19-H40 36°; C1 on C2 equatorial; C18 on C5 equatorial; C8 on C6 equatorial | 2.48

**COc1ccc2nc(S)[nH]c2c1**

1: C1-O2-C3-C4 180°; N7-C8-S9-H18 0° | 0.00
2: C1-O2-C3-C4 0°; N7-C8-S9-H18 1° | 0.31
3: C1-O2-C3-C4 180°; N7-C8-S9-H18 179° | 1.53
4: C1-O2-C3-C4 0°; N7-C8-S9-H18 180° | 1.79

**C#C[C@@H](C)CCBr**

1: C2-C3-C5-C6 59°; C3-C5-C6-Br7 66° | 0.00
2: C2-C3-C5-C6 61°; C3-C5-C6-Br7 179° | 0.67
3: C2-C3-C5-C6 180°; C3-C5-C6-Br7 -60° | 0.96
4: C2-C3-C5-C6 -62°; C3-C5-C6-Br7 178° | 1.44
5: C2-C3-C5-C6 173°; C3-C5-C6-Br7 -177° | 1.93

16
C#C[C@@H](C)CCBr conformer 1, 0.00 kcal/mol
C -1.89 0.71 -1.65
C -1.09 0.64 -0.74
C -0.14 0.51 0.36
C -0.85 0.57 1.71
C 0.67 -0.78 0.23
C 1.45 -0.90 -1.05
Br 2.86 0.44 -1.17
H -2.59 0.80 -2.44
H 0.56 1.35 0.29
H -1.42 1.50 1.81
H -0.13 0.52 2.52
H -1.55 -0.26 1.81
H -0.02 -1.63 0.28
H 1.35 -0.86 1.08
H 0.82 -0.75 -1.93
H 1.96 -1.86 -1.13

16
C#C[C@@H](C)CCBr conformer 2, 0.67 kcal/mol
C 0.37 -2.07 1.58
C -0.02 -1.31 0.73
C -0.51 -0.37 -0.29
C -2.00 -0.10 -0.10
C 0.28 0.94 -0.25
C 1.75 0.72 -0.53
Br 2.72 2.41 -0.51
H 0.72 -2.74 2.32
H -0.36 -0.83 -1.27
H -2.57 -1.02 -0.14
H -2.36 0.57 -0.88
H -2.18 0.36 0.87
H 0.16 1.41 0.73
H -0.13 1.62 -0.99
H 1.92 0.30 -1.51
H 2.22 0.10 0.23

16
C#C[C@@H](C)CCBr conformer 3, 0.96 kcal/mol
C 2.02 2.01 -1.05
C 1.39 1.15 -0.50
C 0.58 0.13 0.17
C -0.09 0.69 1.42
C -0.43 -0.44 -0.84
C -1.34 -1.52 -0.29
Br -0.33 -3.06 0.36
H 2.59 2.76 -1.54
H 1.25 -0.68 0.47
H 0.65 1.13 2.08
H -0.60 -0.10 1.97
H -0.81 1.46 1.15
H 0.11 -0.82 -1.71
H -1.07 0.37 -1.19
H -2.00 -1.91 -1.05
H -1.93 -1.19 0.56

16
C#C[C@@H](C)CCBr conformer 4, 1.44 kcal/mol
C 1.68 2.06 0.38
C 0.76 1.42 -0.06
C -0.34 0.60 -0.58
C 0.15 -0.30 -1.72
C -1.03 -0.17 0.55
C -0.10 -1.14 1.25
Br -1.03 -2.03 2.71
H 2.49 2.63 0.77
H -1.08 1.29 -1.00
H 0.52 0.29 -2.55
H -0.67 -0.93 -2.08
H 0.95 -0.95 -1.38
H -1.88 -0.72 0.13
H -1.42 0.53 1.28
H 0.75 -0.64 1.69
H 0.24 -1.94 0.60

**CN(CCN)C(=O)CBr**

1: C1-N2-C3-C4 65°; N2-C3-C4-N5 48°; C3-C4-N5-H17 53°; C1-N2-C6-O7 -166°; N2-C6-C8-Br9 73° | 0.00
2: C1-N2-C3-C4 -74°; N2-C3-C4-N5 -57°; C3-C4-N5-H17 -50°; C1-N2-C6-O7 175°; N2-C6-C8-Br9 75° | 0.10
3: C1-N2-C3-C4 93°; N2-C3-C4-N5 -63°; C3-C4-N5-H17 -75°; C1-N2-C6-O7 -173°; N2-C6-C8-Br9 77° | 0.57
4: C1-N2-C3-C4 94°; N2-C3-C4-N5 -65°; C3-C4-N5-H17 164°; C1-N2-C6-O7 -174°; N2-C6-C8-Br9 -76° | 0.61
5: C1-N2-C3-C4 56°; N2-C3-C4-N5 58°; C3-C4-N5-H17 57°; C1-N2-C6-O7 -3°; N2-C6-C8-Br9 83° | 1.01